Isomers (calculated, isolated molecules, 298.15 K):

**C8H14ClNO2 (±0.2 kcal/mol)**

isomer: ΔH relative to the lowest isomer listed (kcal/mol)
NC[C@H]1CC[C@@H](Cl)[C@@](O)(C=O)C1: 0.0
NC[C@H]1CC[C@H](Cl)[C@](O)(C=O)C1: 2.0
NC[C@H]1CC[C@H](Cl)[C@@](O)(C=O)C1: 0.2
NC[C@H]1CC[C@@H](Cl)[C@](O)(C=O)C1: 1.5

**C12H20N2Si (±0.2 kcal/mol)**

C[C@H]1Cc2ncc([C@H](C)[Si](C)(C)C)nc21: 0.0
C[C@H]1Cc2ncc([C@@H](C)[Si](C)(C)C)nc21: 0.1

**C15H25NO2 (±0.3 kcal/mol)**

CN[C@H]1[C@@H](/C=C\[C@@H]2CCCOC2)CCC[C@H]1C=O: 2.8
CN[C@H]1[C@H](C=O)CCC[C@H]1/C=C\[C@H]1CCCOC1: 0.0
CN[C@H]1[C@H](C=O)CCC[C@H]1/C=C\[C@@H]1CCCOC1: 1.3
CN[C@H]1[C@@H](C=O)CCC[C@@H]1/C=C/[C@H]1CCCOC1: 2.5

**C14H16O (±0.7 kcal/mol)**

CC(=O)C[C@H]1CCC=C1c1ccccc1: 2.0
C=C(C)C1=CCC[C@H]1Oc1ccccc1: 21.5
CC(=O)[C@H]1CCC=C1c1ccc(C)cc1: 0.0
CC(=O)C1=CCC[C@H]1c1ccc(C)cc1: 1.2
C1=C([C@H]2CO2)[C@H](Cc2ccccc2)CC1: 32.7
C=CC1=CCC[C@H]1c1ccc(OC)cc1: 26.0

**C8H10F2OSi (±0.5 kcal/mol)**

FC(F)[SiH2]OCc1ccccc1: 0.0
FC(F)[SiH2]COc1ccccc1: 32.7

**C16H32N4O2 (±0.9 kcal/mol)**

CN(C)[C@H]1CCCC[C@H](NC(=O)N[C@@H]2CC[C@H](N)OC2)CC1: 0.0
OCC[C@H]1CCNC[C@H]1N[C@H]1CNCCC[C@H]2COCN[C@H]21: 32.9
COC(=O)[C@H]1CCCN[C@H]1N[C@@H]1CCCC[C@@]1(NN)C(C)C: 20.1

**C13H16FN5O3S (±0.3 kcal/mol)**

C[C@H]1C[C@H]2[C@H]1C[C@@H]2/N=C(/F)c1cc(S(=O)(=O)N/C=N/O)ncn1: 39.9
C[C@H]1C[C@H]2[C@@H]1C[C@H]2/N=C(/F)c1cc(S(=O)(=O)N/C=N/O)ncn1: 0.0

**C15H24ClN3O3 (±0.3 kcal/mol)**

CC[C@H](N)O[C@@H](Cl)[C@@](C)(OC)c1c(C)ccnc1NC(C)=O: 4.4
CC[C@H](N)O[C@H](Cl)[C@@](C)(OC)c1c(C)ccnc1NC(C)=O: 1.4
CC[C@H](N)O[C@@H](Cl)[C@](C)(OC)c1c(C)ccnc1NC(C)=O: 0.0
CC[C@H](N)O[C@H](Cl)[C@](C)(OC)c1c(C)ccnc1NC(C)=O: 4.6